Calculated deprotonation enthalpies (gas phase, 298.15 K, ±1.8 kJ/mol):

**CCNCNC(C)=O**

{"ion_formed": "CCNC[N-]C(C)=O", "atom": "N", "deprotonation_enthalpy_kj_per_mol": 1495.8}
{"ion_formed": "[CH2-]C(=O)NCNCC", "atom": "C", "deprotonation_enthalpy_kj_per_mol": 1561.2}
{"ion_formed": "CC[N-]CNC(C)=O", "atom": "N", "deprotonation_enthalpy_kj_per_mol": 1578.1}

**CCNCOC**

{"ion_formed": "CC[N-]COC", "atom": "N", "deprotonation_enthalpy_kj_per_mol": 1597.0}

**CCNC[N+](=O)[O-]**

{"ion_formed": "CCN[CH-][N+](=O)[O-]", "atom": "C", "deprotonation_enthalpy_kj_per_mol": 1493.4}